**Heats of reaction, computed (gas phase, 298.15 K, ±3 kJ/mol)**

reaction: reaction enthalpy (kJ/mol), Gibbs energy of reaction (kJ/mol)
Fc1c[nH]nn1 + O[N+](=O)[O-] (nitric acid) → O=[N+]([O-])c1[nH]nnc1F + O (water): -84, -79
Fc1c[nH]nn1 + ClCl (chlorine) → Fc1nn[nH]c1Cl + Cl (hydrogen chloride): -95, -94
COC(=N)CS(C)=O + ClCl (chlorine) → CS(=O)CC(=N)OCCl + Cl (hydrogen chloride): -115, -113
COC(=N)CS(C)=O + C (methane) → CCS(C)=O + COC=N: 29, 19
COC(=N)CS(C)=O + ClCl (chlorine) → COC(=N)CS(=O)CCl + Cl (hydrogen chloride): -99, -98
COC(=N)CS(C)=O + [H][H] (hydrogen) → COC(N)CS(C)=O: -54, -17
COC(=N)CS(C)=O + C (methane) → COC(C)=N + CS(C)=O (dimethyl sulfoxide): 8, -3
CC(C)(C)C1CN([N+](=O)[O-])CCO1 + ClCl (chlorine) → CC(C)(C)C1OCCN([N+](=O)[O-])C1Cl + Cl (hydrogen chloride): -117, -113
CC(C)(C)C1CN([N+](=O)[O-])CCO1 + ClCl (chlorine) → CC(C)(CCl)C1CN([N+](=O)[O-])CCO1 + Cl (hydrogen chloride): -121, -118
CC(C)(C)C1CN([N+](=O)[O-])CCO1 + C (methane) → CC(C)C (isobutane) + CC1CN([N+](=O)[O-])CCO1: 15, 6